**Calculated electron affinities of radicals (gas phase, 298.15 K, ±0.02 eV)**

radical: anion | electron affinity (eV)
COP(OC)OC[S]: COP(OC)OC[S-] | 2.482